**Tautomers (computed, isolated molecules, 298.15 K, from a machine-learned potential, ±0.02 eV)**

{"tautomer_a": "CC=CC=CC=CNC(C)=O", "tautomer_b": "CC=CC=CC=CN=C(C)O", "delta_h_a_to_b_ev": 0.498, "delta_g_a_to_b_ev": 0.509}
{"tautomer_a": "CC=CC=CC=CNC(C)=O", "tautomer_b": "CC=CCC=CC=NC(C)=O", "delta_h_a_to_b_ev": 0.551, "delta_g_a_to_b_ev": 0.549}
{"tautomer_a": "CC=CC=CC=CNC(C)=O", "tautomer_b": "C=C(O)N=CC=CCC=CC", "delta_h_a_to_b_ev": 1.180, "delta_g_a_to_b_ev": 1.215}
{"tautomer_a": "CC=CC=CC=CNC(C)=O", "tautomer_b": "CCC=CC=CC=NC(C)=O", "delta_h_a_to_b_ev": 0.394, "delta_g_a_to_b_ev": 0.402}